Calculated vibrations of NC(=S)NC(F)(F)F, C2H3F3N2S (isolated molecules, harmonic):

Frequencies (harmonic, cm-1): 51, 92, 184, 305, 309, 370, 421, 477, 517, 572, 588, 604, 657, 704, 875, 897, 1070, 1169, 1209, 1292, 1349, 1457, 1535, 1658, 3603, 3625, 3738
Zero-point energy: 41.9 kcal/mol
Entropy at 298.15 K (vibrations below 60 cm^-1 counted as 60): 371.7 J/(mol K)
Rotational constants (GHz): 3.514, 1.022, 0.919